**Calculated deprotonation enthalpies (gas phase, 298.15 K, machine-learned potential, ±2 kJ/mol)**

OCc1ccc2cc(-c3ccccc3)oc2c1

ion formed	atom	deprotonation enthalpy (kJ/mol)
[O-]Cc1ccc2cc(-c3ccccc3)oc2c1	O	1531

CCc1nc(N)cs1

ion formed	atom	deprotonation enthalpy (kJ/mol)
CCc1nc([NH-])cs1	N	1540

CSCC(=O)N(C)CC(C)(C)C

ion formed	atom	deprotonation enthalpy (kJ/mol)
CS[CH-]C(=O)N(C)CC(C)(C)C	C	1520

O=[N+]([O-])CNCCc1ccccc1

ion formed	atom	deprotonation enthalpy (kJ/mol)
O=[N+]([O-])[CH-]NCCc1ccccc1	C	1474

O=C(CCO)OCF

ion formed	atom	deprotonation enthalpy (kJ/mol)
O=C([CH-]CO)OCF	C	1488
O=C(CC[O-])OCF	O	1538

NCC1CCC(=O)C(O)C1

ion formed	atom	deprotonation enthalpy (kJ/mol)
NCC1C[CH-]C(=O)C(O)C1	C	1495
NCC1CCC(=O)[C-](O)C1	C	1507
NCC1CCC(=O)C([O-])C1	O	1526
[NH-]CC1CCC(=O)C(O)C1	N	1603

CN(C)C(=O)Cc1ccc(F)cc1

ion formed	atom	deprotonation enthalpy (kJ/mol)
CN(C)C(=O)[CH-]c1ccc(F)cc1	C	1488

CSC(NCC(=O)N(C[N+](=O)[O-])c1nc(Cl)no1)NC(F)F

ion formed	atom	deprotonation enthalpy (kJ/mol)
CSC(NCC(=O)N([CH-][N+](=O)[O-])c1nc(Cl)no1)NC(F)F	C	1375
CSC(N[CH-]C(=O)N(C[N+](=O)[O-])c1nc(Cl)no1)NC(F)F	C	1395
CSC([N-]C(F)F)NCC(=O)N(C[N+](=O)[O-])c1nc(Cl)no1	N	1415